Computed proton affinities (isolated molecules, 298.15 K, ±0.5 kcal/mol)

O=COB(O)n1nncc1SCCSc1ccccn1

ion formed: atom; proton affinity (kcal/mol)
O=COB(O)n1nncc1SCCSc1cccc[nH+]1: N; 230.0
O=COB(O)n1n[nH+]cc1SCCSc1ccccn1: N; 217.7
O=COB(O)n1[nH+]ncc1SCCSc1ccccn1: N; 214.9
O=COB(O)n1nncc1SCC[SH+]c1ccccn1: S; 204.8
OB(OC=[OH+])n1nncc1SCCSc1ccccn1: O; 195.0
O=COB(O)n1nncc1[SH+]CCSc1ccccn1: S; 192.7

C=CC=C(C(=O)S(C)(=O)=O)c1ccco1

C=CC=C(C(=O)S(C)(=O)=[OH+])c1ccco1: O; 201.7
C=CC=C(C(=[OH+])S(C)(=O)=O)c1ccco1: O; 199.2

CP(C)CN=C=O

C[PH+](C)CN=C=O: P; 220.3
CP(C)C[NH+]=C=O: N; 188.9
CP(C)CN=C=[OH+]: O; 178.1

CC(=O)N=Cc1ccncc1

CC(=O)N=Cc1cc[nH+]cc1: N; 220.5
CC(=O)[NH+]=Cc1ccncc1: N; 212.7
CC(=[OH+])N=Cc1ccncc1: O; 203.9

Cc1cccc(NCC(N)=O)c1

Cc1cccc([NH2+]CC(N)=O)c1: N; 222.5
Cc1cccc(NCC(N)=[OH+])c1: O; 215.7

CCCSSC

CCC[SH+]SC: S; 195.6
CCCS[SH+]C: S; 194.9

NCc1ncccc1C(F)(F)F

NCc1[nH+]cccc1C(F)(F)F: N; 227.4
[NH3+]Cc1ncccc1C(F)(F)F: N; 224.2

CC(=O)OCCCF

CC(=[OH+])OCCCF: O; 200.9
CC(=O)[OH+]CCCF: O; 184.6

NCCOc1cccc(F)c1

[NH3+]CCOc1cccc(F)c1: N; 218.2

C#Cc1cnccc1N=C(c1nnon1)S(C)(=O)=O

C#Cc1c[nH+]ccc1N=C(c1nnon1)S(C)(=O)=O: N; 224.0
C#Cc1cnccc1[NH+]=C(c1nnon1)S(C)(=O)=O: N; 201.0
C#Cc1cnccc1N=C(c1nnon1)S(C)(=O)=[OH+]: O; 190.7
C#Cc1cnccc1N=C(c1non[nH+]1)S(C)(=O)=O: N; 188.2
C#Cc1cnccc1N=C(c1nno[nH+]1)S(C)(=O)=O: N; 185.2
C#Cc1cnccc1N=C(c1n[nH+]on1)S(C)(=O)=O: N; 169.6